## Electron affinities of radicals (calculated, gas phase, 298.15 K, ±0.5 kcal/mol)

radical: anion | electron affinity (kcal/mol)
COC(=O)c1ccc(C[O])nc1: COC(=O)c1ccc(C[O-])nc1 | 55.2